## Computed enthalpies of isomers (gas phase, 298.15 K, machine-learned potential, ±1.2 kJ/mol)

### C4H8N2OS

| isomer | enthalpy above the lowest of these (kJ/mol) |
| --- | --- |
| NC(=O)C/N=C/CS | 0 |
| C[S@](=O)[C@](C)(N)C#N | 92 |
| O/N=C\N1CC[C@H]1S | 249 |

### C15H22N4OS

| isomer | enthalpy above the lowest of these (kJ/mol) |
| --- | --- |
| CC(C)(CC#C[C@H]1CO[C@H]2CCCC[C@@H]12)Nc1nnns1 | 0 |
| CC(C)(CC#C[C@H]1CO[C@@H]2CCCC[C@H]12)Nc1nnns1 | 2 |
| CC(C)(CC#C[C@H]1CO[C@H]2CCCC[C@H]12)Nc1nnns1 | 4 |
| CC(C)(CC#C[C@H]1CO[C@@H]2CCCC[C@@H]12)Nc1nnns1 | 13 |

### C8H14N4OS

| isomer | enthalpy above the lowest of these (kJ/mol) |
| --- | --- |
| CCO[C@H]1CC[C@@H]1CSc1nnn[nH]1 | 0 |
| CCO[C@H]1CC[C@H]1CSc1nnn[nH]1 | 8 |

### C13H15NO

| isomer | enthalpy above the lowest of these (kJ/mol) |
| --- | --- |
| C=C/C=C/OCC(=C)c1ccc(N)cc1 | 0 |
| C=C/C=C\OCC(=C)c1ccc(N)cc1 | 1 |